Bonds broken and formed, computed (gas phase, 298.15 K, bond dissociation enthalpies in kJ/mol, from a machine-learned potential, ±2 kJ/mol)

CC(Cl)CCC(=O)O + CCl -> CC(Cl)C(C)CC(=O)O + Cl: ΔH -33 kJ/mol
  broken: C-H in CC(Cl)CCC(=O)O 418, C-Cl in CCl 350
  formed: C-C in CC(Cl)C(C)CC(=O)O 370, H-Cl in Cl 431

CC(Cl)CCC(C)(C)C + S -> CC(C)(C)CCS + CCCl: ΔH 29 kJ/mol
  broken: C-C in CC(Cl)CCC(C)(C)C 366, S-H in S 380
  formed: C-S in CC(C)(C)CCS 310, C-H in CCCl 407

CC(Cl)CCN(C)C + S -> CS + CN(C)CCCCl: ΔH 32 kJ/mol
  broken: C-C in CC(Cl)CCN(C)C 373, S-H in S 380
  formed: C-S in CS 311, C-H in CN(C)CCCCl 410